# Reaction energies, calculated (gas phase, 298.15 K, ±3 kJ/mol)

reaction,type,heat of reaction (kJ/mol),ΔG (kJ/mol)
Brc1cc(C2CC2)[nH]n1 + chlorine (ClCl) -> Clc1c(Br)n[nH]c1C1CC1 + hydrogen chloride (Cl),chlorination of the aromatic ring,-108,-106
Brc1cc(C2CC2)[nH]n1 + hydrogen chloride (Cl) -> Clc1cc(C2CC2)[nH]n1 + hydrogen bromide (Br),exchange of bromine for chlorine,4,4
Brc1cc(C2CC2)[nH]n1 + chlorine (ClCl) -> ClC1(c2cc(Br)n[nH]2)CC1 + hydrogen chloride (Cl),chlorination of a saturated carbon,-119,-115
Brc1cc(C2CC2)[nH]n1 + hydrogen ([H][H]) -> CC(C)c1cc(Br)n[nH]1,opening of the three-membered ring with hydrogen,-156,-122